Vibrations of CS(=O)(=O)N1CC[C@H](c2ccccc2)CC1=O, C12H15NO3S (computed, gas phase, harmonic)

Harmonic vibrations (cm^-1): 27, 35, 44, 98, 111, 158, 190, 212, 222, 228, 288, 314, 334, 340, 342, 401, 409, 460, 496, 517, 526, 555, 570, 614, 627, 654, 710, 724, 754, 788, 802, 852, 858, 906, 931, 950, 985, 989, 993, 1003, 1008, 1018, 1036, 1050, 1064, 1110, 1124, 1165, 1174, 1180, 1202, 1210, 1216, 1234, 1261, 1316, 1329, 1333, 1351, 1357, 1367, 1386, 1393, 1407, 1437, 1455, 1465, 1477, 1487, 1490, 1526, 1536, 1632, 1654, 1744, 3038, 3045, 3056, 3060, 3069, 3099, 3118, 3139, 3162, 3170, 3181, 3188, 3198, 3203, 3210
Zero-point energy: 7.076 eV
Entropy at 298.15 K (vibrations below 60 cm^-1 counted as 60): 514.2 J/(mol K)
Rotational constants (GHz): 0.815, 0.296, 0.276